# Computed heats of reaction (isolated molecules, 298.15 K, ±3 kJ/mol)

| reaction | type | reaction enthalpy (kJ/mol) |
| --- | --- | --- |
| CC(=O)c1ccc(C(C)=O)nc1 + C#N ⇌ CC(=O)c1ccc(C(C)(O)C#N)nc1 | addition of hydrogen cyanide to the carbonyl group | -41.9 |
| CC(=O)c1ccc(C(C)=O)nc1 + NO ⇌ CC(=O)c1ccc(C(C)=NO)nc1 + O | oxime formation | -48.9 |
| CC(=O)c1ccc(C(C)=O)nc1 + ClCl ⇌ CC(=O)c1ccc(C(C)=O)c(Cl)n1 + Cl | chlorination of the aromatic ring | -111.4 |
| CC(=O)c1ccc(C(C)=O)nc1 + O[N+](=O)[O-] ⇌ CC(=O)c1cc([N+](=O)[O-])c(C(C)=O)cn1 + O | nitration of the aromatic ring with nitric acid | -89.3 |
| CC(=O)c1ccc(C(C)=O)nc1 + O[N+](=O)[O-] ⇌ CC(=O)c1cnc(C(C)=O)c([N+](=O)[O-])c1 + O | nitration of the aromatic ring with nitric acid | -85.6 |
| CC(=O)c1ccc(C(C)=O)nc1 + CN ⇌ CN=C(C)c1ccc(C(C)=O)cn1 + O | imine formation with methylamine | -7.9 |
| CC(=O)c1ccc(C(C)=O)nc1 + [H][H] ⇌ CC(=O)c1ccc(C(C)O)cn1 | hydrogenation of the C=O bond | -55.4 |
| CC(=O)c1ccc(C(C)=O)nc1 + ClCl ⇌ CC(=O)c1ccc(C(=O)CCl)cn1 + Cl | chlorination of a saturated carbon | -98.8 |
| CC(=O)c1ccc(C(C)C)cn1 + CN ⇌ CN=C(C)c1ccc(C(C)C)cn1 + O | imine formation with methylamine | -3.9 |
| CC(=O)c1ccc(C(C)C)cn1 + CO ⇌ COC(C)(O)c1ccc(C(C)C)cn1 | addition of methanol to the carbonyl group | -37.7 |
| CC(=O)c1ccc(C(C)C)cn1 + NO ⇌ CC(=NO)c1ccc(C(C)C)cn1 + O | oxime formation | -44.6 |
| CC(=O)c1ccc(C(C)C)cn1 + ClCl ⇌ CC(=O)c1cc(Cl)c(C(C)C)cn1 + Cl | chlorination of the aromatic ring | -118.4 |
| CC(=O)c1ccc(C(C)C)cn1 + ClCl ⇌ CC(=O)c1ccc(C(C)C)c(Cl)n1 + Cl | chlorination of the aromatic ring | -125.4 |
| CC(=O)c1ccc(C(C)C)cn1 + ClCl ⇌ CC(=O)c1ccc(C(C)(C)Cl)cn1 + Cl | chlorination of a saturated carbon | -126.6 |
| CC(=O)c1ccc(C(C)C)cn1 + [H][H] ⇌ CC(C)c1ccc(C(C)O)nc1 | hydrogenation of the C=O bond | -58.6 |
| CC(=O)c1ccc(C(C)C)cn1 + ClCl ⇌ CC(C)c1ccc(C(=O)CCl)nc1 + Cl | chlorination of a saturated carbon | -102.8 |
| CC(=O)c1ccc(C(C)C)nc1 + CO ⇌ COC(C)(O)c1ccc(C(C)C)nc1 | addition of methanol to the carbonyl group | -29.3 |
| CC(=O)c1ccc(C(C)C)nc1 + NO ⇌ CC(=NO)c1ccc(C(C)C)nc1 + O | oxime formation | -41.4 |
| CC(=O)c1ccc(C(C)C)nc1 + O ⇌ CC(C)c1ccc(C(C)(O)O)cn1 | hydration of the carbonyl group | -11.9 |
| CC(=O)c1ccc(C(C)C)nc1 + O[N+](=O)[O-] ⇌ CC(=O)c1ccc(C(C)C)nc1[N+](=O)[O-] + O | nitration of the aromatic ring with nitric acid | -101.7 |
| CC(=O)c1ccc(C(C)C)nc1 + ClCl ⇌ CC(=O)c1cnc(C(C)C)c(Cl)c1 + Cl | chlorination of the aromatic ring | -116.4 |
| CC(=O)c1ccc(C(C)C)nc1 + CN ⇌ CN=C(C)c1ccc(C(C)C)nc1 + O | imine formation with methylamine | 0.9 |
| CC(=O)c1ccc(C(C)C)nc1 + ClCl ⇌ CC(=O)c1cnc(C(C)C)cc1Cl + Cl | chlorination of the aromatic ring | -105.7 |
| CC(=O)c1ccc(C(C)C)nc1 + C ⇌ CC + CC(C)c1ccc(C=O)cn1 | exchange of groups with methane | 37.9 |